A relaxed molecule, calculated positions (Å). Atoms in no particular order

C1: at (-1.287, 1.104, -0.264)
H2: at (0.600, 1.465, 0.569)
C3: at (-2.102, 1.250, -1.139)
H4: at (0.781, -0.731, 1.727)
H5: at (0.018, -1.024, -1.220)
H6: at (-0.686, 1.225, 1.736)
N7: at (2.944, 0.087, -0.933)
C8: at (0.083, -0.605, 0.899)
H9: at (-0.809, -1.190, 1.124)
C10: at (0.705, -1.157, -0.384)
H11: at (-2.821, 1.400, -1.906)
C12: at (-0.293, 0.873, 0.783)
H13: at (0.909, -2.222, -0.285)
C14: at (1.958, -0.475, -0.708)

Bonds of each atom but hydrogen, with their lengths:
C1: C3 1.205, C12 1.462
C3: C1 1.205, H11 1.062
N7: C14 1.157
C8: H4 1.090, H9 1.090, C10 1.529, C12 1.529
C10: H5 1.090, C8 1.529, H13 1.089, C14 1.463
C12: C1 1.462, H2 1.093, H6 1.089, C8 1.529
C14: N7 1.157, C10 1.463

Triple bonds: C1#C3, N7#C14

SMILES: C#CCCCC#N

Atoms in the order of the SMILES: C3, C1, C12, C8, C10, C14, N7